Tautomers, computed (isolated molecules, 298.15 K, machine-learned potential, ±3 kJ/mol)

tautomer A,tautomer B,ΔH (A to B) (kJ/mol),ΔG (A to B) (kJ/mol),B at equilibrium (%)
CC(C)c1ccc(CN)cn1,CC(C)=C1C=CC(CN)=CN1,94.0,90.3,<1
C=CCC(=O)N(C)Cc1ccccc1,C=CC=C(O)N(C)Cc1ccccc1,76.7,80.1,<1
CC(=O)OC(C)(C)CCc1ccccc1,C=C(O)OC(C)(C)CCc1ccccc1,117.1,118.3,<1